Isomers (calculated, isolated molecules, 298.15 K)

C13H14N2O2 (±0.3 kcal/mol)

isomer: ΔH relative to the lowest isomer listed (kcal/mol)
CO/C(CC(C)=O)=N/Cc1ccc(C#N)cc1: 0.0
CO/C(CC(C)=O)=N\Cc1ccc(C#N)cc1: 4.3

C9H14F3NO (±0.2 kcal/mol)

CN(C)[C@H]1C[C@H](C(F)(F)F)CCC1=O: 1.9
CN(C)[C@H]1C[C@@H](C(F)(F)F)CCC1=O: 0.0

C11H12F5N (±0.7 kcal/mol)

NC[C@H](Cc1ccc(C(F)(F)F)cc1)C(F)F: 0.0
NC[C@H](CC(F)F)c1ccc(C(F)(F)F)cc1: 0.2

C14H25N3O2 (±0.3 kcal/mol)

CCO[C@H]1CC[C@@H](CCCc2nnn(C)c2OC)C1: 0.4
CCO[C@H]1CC[C@H](CCCc2nnn(C)c2OC)C1: 0.0